**Calculated conformers (isolated molecules, atoms numbered as in the SMILES, hydrogens last, machine-learned potential, ±0.1 kcal/mol)**

O=C=C(Cc1ccco1)c1ccc([N+](=O)[O-])cc1

| conformer | shape | ΔE (kcal/mol) |
| --- | --- | --- |
| 1 | C2-C3-C4-C5 109°; C3-C4-C5-C6 -13°; C2-C3-C10-C11 -179°; C12-C13-N14-O15 -179° | 0.00 |
| 2 | C2-C3-C4-C5 1°; C3-C4-C5-C6 -111°; C2-C3-C10-C11 0°; C12-C13-N14-O15 1° | 0.31 |
| 3 | C2-C3-C4-C5 109°; C3-C4-C5-C6 123°; C2-C3-C10-C11 180°; C12-C13-N14-O15 -180° | 0.32 |

O=C=C(Cc1cccs1)c1ccccc1

| conformer | shape | ΔE (kcal/mol) |
| --- | --- | --- |
| 1 | C2-C3-C4-C5 113°; C3-C4-C5-C6 144°; C2-C3-C10-C11 179° | 0.00 |
| 2 | C2-C3-C4-C5 110°; C3-C4-C5-C6 -23°; C2-C3-C10-C11 1° | 0.06 |